Conformers (computed, gas phase, atoms numbered as in the SMILES, hydrogens last, ±0.1 kcal/mol)

**O=C(/C=C\CF)CC(F)(F)F**

{"conformer": "1", "shape": "O1-C2-C3-C4 1°; C3-C4-C5-F6 180°; O1-C2-C7-C8 -110°; C2-C7-C8-F9 55°", "relative_energy_kcal_per_mol": 0.00}
{"conformer": "2", "shape": "O1-C2-C3-C4 -2°; C3-C4-C5-F6 -178°; O1-C2-C7-C8 0°; C2-C7-C8-F9 -61°", "relative_energy_kcal_per_mol": 0.49}

**O=C(/C=C/CF)C[N+](=O)[O-]**

{"conformer": "1", "shape": "O1-C2-C3-C4 7°; C3-C4-C5-F6 2°; O1-C2-C7-N8 -155°; C2-C7-N8-O9 -105°", "relative_energy_kcal_per_mol": 0.00}
{"conformer": "2", "shape": "O1-C2-C3-C4 168°; C3-C4-C5-F6 2°; O1-C2-C7-N8 125°; C2-C7-N8-O9 -55°", "relative_energy_kcal_per_mol": 0.26}
{"conformer": "3", "shape": "O1-C2-C3-C4 180°; C3-C4-C5-F6 0°; O1-C2-C7-N8 0°; C2-C7-N8-O9 -90°", "relative_energy_kcal_per_mol": 0.84}
{"conformer": "4", "shape": "O1-C2-C3-C4 5°; C3-C4-C5-F6 -132°; O1-C2-C7-N8 -170°; C2-C7-N8-O9 -94°", "relative_energy_kcal_per_mol": 1.29}
{"conformer": "5", "shape": "O1-C2-C3-C4 166°; C3-C4-C5-F6 -132°; O1-C2-C7-N8 126°; C2-C7-N8-O9 -51°", "relative_energy_kcal_per_mol": 1.72}